## Bond dissociation enthalpy by substituent (calculated, gas phase, 298.15 K, from a machine-learned potential, ±2 kJ/mol)

substituent	molecule	product	bond dissociation enthalpy (kJ/mol)
aminomethyl	NCc1coc(CN)n1	NCc1[c]oc(CN)n1 + [H]	506.6
phenyl	NCc1coc(-c2ccccc2)n1	NCc1[c]oc(-c2ccccc2)n1 + [H]	507.8
bromo	NCc1coc(Br)n1	NCc1[c]oc(Br)n1 + [H]	509.5
methoxy	COc1nc(CN)co1	COc1nc(CN)[c]o1 + [H]	510.3
carboxy	NCc1coc(C(=O)O)n1	NCc1[c]oc(C(=O)O)n1 + [H]	510.7